Calculated enthalpies of isomers (gas phase, 298.15 K)

**C7H16BN3O4 (±1 kJ/mol)**

isomer	enthalpy above the lowest of these (kJ/mol)
NCCN[C@H]1C[C@]1(B(O)OCO)C(N)=O	0.0
NCCN[C@H]1C[C@@]1(B(O)OCO)C(N)=O	34.5

**C13H13N (±3 kJ/mol)**

isomer	enthalpy above the lowest of these (kJ/mol)
Cc1c(N)cccc1-c1ccccc1	0.0
Nc1ccccc1Cc1ccccc1	4.5
Nc1cccc(Cc2ccccc2)c1	11.3
Nc1ccc(Cc2ccccc2)cc1	13.8
CCc1cncc(-c2ccccc2)c1	25.0
Cc1cncc(Cc2ccccc2)c1	31.3
NCc1ccccc1-c1ccccc1	31.4
C#Cc1cc(C#N)ccc1C(C)(C)C	199.9